**Calculated electron affinities of radicals (isolated molecules, 298.15 K, machine-learned potential, ±0.03 eV)**

radical	anion	electron affinity (eV)
[CH2]S(=O)(=O)c1cccnc1OP(=O)(OC)OC	[CH2-]S(=O)(=O)c1cccnc1OP(=O)(OC)OC	2.736
[O]C(=O)C1CCCC(C2CC2)O1	O=C([O-])C1CCCC(C2CC2)O1	3.628